Calculated positions (Å) and forces (eV/Å, ±0.009), a distorted molecule. Atoms in the order of the SMILES, hydrogens last

C=C(CO/C=C\OC(F)(F)F)Oc1ccccc1

Energy above the relaxed shape: 1.427 eV

29
positions, forces
C -0.338 0.418 -1.576 -3.327 -0.330 -0.800
C 0.589 0.926 -0.809 2.349 0.011 -0.491
C 2.073 1.006 -1.213 -1.549 2.168 -1.771
O 2.928 0.635 -0.191 0.142 -1.049 0.246
C 2.737 -0.620 0.234 1.169 -3.574 2.065
C 2.354 -1.816 -0.365 0.388 3.330 0.890
O 1.885 -1.836 -1.669 0.947 0.182 -0.009
C 1.060 -2.810 -1.924 -0.959 -2.999 -2.343
F -0.026 -2.830 -1.219 -1.164 0.433 1.551
F 1.560 -4.103 -1.798 0.397 1.511 0.202
F 0.653 -2.740 -3.200 0.619 0.468 0.053
O 0.430 1.513 0.388 -0.438 0.237 1.356
C -0.769 1.324 1.043 -2.576 1.623 0.552
C -1.170 0.112 1.598 0.927 -0.756 -1.035
C -2.442 -0.040 2.177 0.736 2.290 0.183
C -3.285 1.108 2.386 3.929 -2.692 -2.305
C -2.904 2.272 1.780 -0.864 2.342 0.541
C -1.698 2.430 1.152 3.654 0.250 -1.611
H -1.453 0.511 -1.272 2.090 -0.314 -0.597
H -0.117 -0.015 -2.561 0.000 0.231 0.706
H 2.302 2.104 -1.363 -0.247 -1.194 -0.014
H 2.197 0.483 -2.197 0.175 0.259 1.053
H 3.168 -0.810 1.298 -0.879 0.592 -1.989
H 2.277 -2.731 0.183 0.143 -0.164 0.252
H -0.443 -0.713 1.396 -0.996 0.375 0.553
H -2.703 -0.990 2.551 -0.420 -0.857 0.387
H -4.166 0.889 2.805 -3.207 -0.033 1.583
H -3.528 3.179 1.868 0.227 -0.666 -0.064
H -1.279 3.417 0.706 -1.266 -1.677 0.854